**Conformers, calculated (isolated molecules, atoms numbered as in the SMILES, hydrogens last, ±0.4 kJ/mol)**

C=C[C@H]1[C@H](C(F)(F)F)C[C@H]2C[C@@H](C)C[C@]21NC(=O)CCO:

conformer	shape	relative energy (kJ/mol)
1	C1-C2-C3-C4 135°; C3-C4-C5-F6 66°; C14-C15-N16-C17 -169°; C15-N16-C17-O18 2°; N16-C17-C19-C20 171°; hydrogen bond O21-H···O18 2.06 Å	0.0
2	C1-C2-C3-C4 134°; C3-C4-C5-F6 67°; C14-C15-N16-C17 -171°; C15-N16-C17-O18 4°; N16-C17-C19-C20 -29°; hydrogen bond N16-H···O21 2.01 Å	6.1
3	C1-C2-C3-C4 -10°; C3-C4-C5-F6 -53°; C14-C15-N16-C17 -169°; C15-N16-C17-O18 -1°; N16-C17-C19-C20 -37°; hydrogen bond N16-H···O21 2.01 Å	13.6
4	C1-C2-C3-C4 136°; C3-C4-C5-F6 67°; C14-C15-N16-C17 -171°; C15-N16-C17-O18 6°; N16-C17-C19-C20 -124°	15.0
5	C1-C2-C3-C4 114°; C3-C4-C5-F6 -51°; C14-C15-N16-C17 56°; C15-N16-C17-O18 -7°; N16-C17-C19-C20 -180°; hydrogen bond O21-H···O18 2.10 Å	17.1

C=C[C@H]1[C@H](C(F)(F)F)C[C@@H]2C[C@@H](C)C[C@]21NC(=O)CCO:

conformer	shape	relative energy (kJ/mol)
1	C1-C2-C3-C4 127°; C3-C4-C5-F6 180°; C14-C15-N16-C17 73°; C15-N16-C17-O18 -4°; N16-C17-C19-C20 -170°; hydrogen bond O21-H···O18 2.06 Å	0.0
2	C1-C2-C3-C4 128°; C3-C4-C5-F6 180°; C14-C15-N16-C17 75°; C15-N16-C17-O18 -8°; N16-C17-C19-C20 21°; hydrogen bond N16-H···O21 1.97 Å	2.3
3	C1-C2-C3-C4 -13°; C3-C4-C5-F6 61°; C14-C15-N16-C17 72°; C15-N16-C17-O18 0°; N16-C17-C19-C20 -33°; hydrogen bond N16-H···O21 1.99 Å	4.6
4	C1-C2-C3-C4 128°; C3-C4-C5-F6 60°; C14-C15-N16-C17 74°; C15-N16-C17-O18 -2°; N16-C17-C19-C20 44°; hydrogen bond N16-H···O21 2.00 Å	5.1

C=C[C@H]1[C@H](C(F)F)CC[C@]2(OC(F)(F)F)C[C@H](C)CSN[C@]12C:

conformer	shape	relative energy (kJ/mol)
1	C1-C2-C3-C4 -28°; C3-C4-C5-F6 -63°; C9-C10-O11-C12 -38°; C10-O11-C12-F13 -165°; C2 on C3 equatorial; C5 on C4 equatorial; O11 on C10 equatorial; C16 on C10 axial; N21 on C22 equatorial; C23 on C22 axial	0.0
2	C1-C2-C3-C4 123°; C3-C4-C5-F6 -68°; C9-C10-O11-C12 -43°; C10-O11-C12-F13 -43°	0.5
3	C1-C2-C3-C4 127°; C3-C4-C5-F6 72°; C9-C10-O11-C12 -43°; C10-O11-C12-F13 -160°; C2 on C3 equatorial; C5 on C4 equatorial; O11 on C10 equatorial; C16 on C10 axial; N21 on C22 equatorial; C23 on C22 axial	3.8
4	C1-C2-C3-C4 -34°; C3-C4-C5-F6 -171°; C9-C10-O11-C12 -38°; C10-O11-C12-F13 -165°; C2 on C3 equatorial; C5 on C4 equatorial; O11 on C10 equatorial; C16 on C10 axial; N21 on C22 equatorial; C23 on C22 axial	13.1
5	C1-C2-C3-C4 127°; C3-C4-C5-F6 -48°; C9-C10-O11-C12 -49°; C10-O11-C12-F13 78°; C2 on C3 equatorial; C5 on C4 equatorial; O11 on C10 equatorial; C16 on C10 axial; N21 on C22 equatorial; C23 on C22 axial	28.5

C=C[C@H]1[C@H](C(F)F)CC[C@]2(OC(F)(F)F)C[C@H](C)CSN[C@@]12C:

conformer	shape	relative energy (kJ/mol)
1	C1-C2-C3-C4 115°; C3-C4-C5-F6 173°; C9-C10-O11-C12 -48°; C10-O11-C12-F13 -166°	0.0
2	C1-C2-C3-C4 -24°; C3-C4-C5-F6 175°; C9-C10-O11-C12 -48°; C10-O11-C12-F13 -166°	5.5
3	C1-C2-C3-C4 -34°; C3-C4-C5-F6 175°; C9-C10-O11-C12 -44°; C10-O11-C12-F13 81°	8.3
4	C1-C2-C3-C4 119°; C3-C4-C5-F6 -61°; C9-C10-O11-C12 -68°; C10-O11-C12-F13 162°; hydrogen bond N21-H···O11 2.12 Å	11.7

C=C[C@H]1[C@H](C(F)F)CC[C@@]2(OC(F)(F)F)C[C@H](C)CSN[C@@]12C:

conformer	shape	relative energy (kJ/mol)
1	C1-C2-C3-C4 112°; C3-C4-C5-F6 180°; C9-C10-O11-C12 81°; C10-O11-C12-F13 -47°; C2 on C3 equatorial; C5 on C4 equatorial; O11 on C10 axial; C16 on C10 equatorial; N21 on C22 axial; C23 on C22 equatorial	0.0
2	C1-C2-C3-C4 120°; C3-C4-C5-F6 -62°; C9-C10-O11-C12 43°; C10-O11-C12-F13 42°; C2 on C3 equatorial; C5 on C4 equatorial; O11 on C10 axial; C16 on C10 equatorial; N21 on C22 axial; C23 on C22 equatorial	13.9
3	C1-C2-C3-C4 -40°; C3-C4-C5-F6 -61°; C9-C10-O11-C12 87°; C10-O11-C12-F13 -46°; C2 on C3 equatorial; C5 on C4 equatorial; O11 on C10 axial; C16 on C10 equatorial; N21 on C22 axial; C23 on C22 equatorial	15.2
4	C1-C2-C3-C4 126°; C3-C4-C5-F6 -165°; C9-C10-O11-C12 89°; C10-O11-C12-F13 -167°; C2 on C3 equatorial; C5 on C4 equatorial; O11 on C10 axial; C16 on C10 equatorial; N21 on C22 axial; C23 on C22 equatorial	18.5
5	C1-C2-C3-C4 114°; C3-C4-C5-F6 172°; C9-C10-O11-C12 33°; C10-O11-C12-F13 155°	26.6

C=C[C@H]1[C@](C#N)([C@@H](O)c2nnsn2)CCC[C@]1(C)Br:

conformer	shape	relative energy (kJ/mol)
1	C1-C2-C3-C4 121°; C3-C4-C7-O8 169°; C4-C7-O8-H25 97°; C4-C7-C9-N10 79°; C2 on C3 equatorial; C5 on C4 axial; C7 on C4 equatorial; C18 on C17 axial; Br19 on C17 equatorial; hydrogen bond O8-H···N13 2.17 Å	0.0
2	C1-C2-C3-C4 -52°; C3-C4-C7-O8 -59°; C4-C7-O8-H25 110°; C4-C7-C9-N10 -107°; C2 on C3 equatorial; C5 on C4 axial; C7 on C4 equatorial; C18 on C17 axial; Br19 on C17 equatorial; hydrogen bond O8-H···N10 2.06 Å	4.4
3	C1-C2-C3-C4 126°; C3-C4-C7-O8 81°; C4-C7-O8-H25 75°; C4-C7-C9-N10 -85°; C2 on C3 equatorial; C5 on C4 axial; C7 on C4 equatorial; C18 on C17 axial; Br19 on C17 equatorial	6.5
4	C1-C2-C3-C4 114°; C3-C4-C7-O8 50°; C4-C7-O8-H25 92°; C4-C7-C9-N10 -103°; C2 on C3 axial; C5 on C4 equatorial; C7 on C4 axial; C18 on C17 equatorial; Br19 on C17 axial; hydrogen bond O8-H···N10 2.16 Å	9.1
5	C1-C2-C3-C4 -37°; C3-C4-C7-O8 -167°; C4-C7-O8-H25 -154°; C4-C7-C9-N10 -52°; C2 on C3 equatorial; C5 on C4 axial; C7 on C4 equatorial; C18 on C17 axial; Br19 on C17 equatorial	14.2